**Computed geometry (isolated molecules, Å, at the energy minimum)**

N[C@H](S)C(=O)OCC(=O)O, C4H7NO4S:

17
N[C@H](S)C(=O)OCC(=O)O C4H7NO4S
N 0.130 1.037 2.544
H 2.541 -2.139 -2.625
O 2.276 -0.372 -1.179
C -0.320 0.118 0.383
H -0.284 -0.054 -2.811
C -0.044 -0.476 -1.838
O -0.170 -1.028 0.716
H 0.043 0.075 2.847
H -0.198 1.644 3.282
O 1.601 -1.920 -2.664
O -0.291 0.545 -0.889
S -2.460 1.313 1.510
H -0.368 2.192 0.882
C 1.410 -0.889 -1.822
H -0.667 -1.348 -1.654
C -0.621 1.241 1.344
H -2.577 0.062 1.974

Rotational constants (GHz): 2.733, 0.568, 0.520

N[C@H](S)C(=O)OCF, C3H6FNO2S:

14
N[C@H](S)C(=O)OCF C3H6FNO2S
H 2.306 -1.170 -1.790
C -2.101 0.276 1.275
S 1.188 1.477 -1.465
N 1.678 -1.245 -1.002
O -1.381 0.060 0.090
O 0.484 -0.316 1.312
C -0.060 -0.183 0.252
H -0.058 -0.474 -1.863
H 2.212 -1.130 -0.150
H -1.736 -0.366 2.070
C 0.656 -0.245 -1.075
F -1.946 1.573 1.662
H -3.143 0.108 1.028
H 1.901 1.636 -0.343

Rotational constants (GHz): 2.830, 1.054, 0.890

N[C@H](S)C(=O)OCO, C3H7NO3S:

15
N[C@H](S)C(=O)OCO C3H7NO3S
H 1.446 -1.725 1.406
O 1.224 -0.481 -0.210
C -0.200 1.399 -0.409
O -0.715 -0.521 0.924
H 2.477 -2.041 -0.032
S -1.151 1.127 -1.964
H 0.735 1.834 -0.752
H -0.237 -2.597 0.264
O 0.608 -2.743 -0.173
H -1.571 1.719 1.031
N -0.811 2.224 0.592
H -2.172 0.502 -1.364
C 1.482 -1.801 0.320
C 0.065 0.037 0.187
H -1.181 3.069 0.180

Rotational constants (GHz): 2.967, 1.046, 0.919

N[C@H](S)C(=O)OC[N+](=O)[O-], C3H6N2O4S:

16
N[C@H](S)C(=O)OC[N+](=O)[O-] C3H6N2O4S
H 0.502 0.769 -2.572
H 2.000 0.138 -2.832
O 0.046 1.993 1.880
N 1.365 0.484 -2.127
O 0.110 -0.466 1.010
H -1.915 -0.232 1.375
S 0.674 -2.208 -1.731
N -0.856 1.302 2.301
H 1.984 -0.678 -0.513
O -1.002 0.534 -0.678
C -0.944 -0.138 1.851
H -0.864 -0.736 2.749
O -1.734 1.634 3.079
H -0.432 -1.819 -2.378
C 1.109 -0.513 -1.136
C -0.044 -0.064 -0.277

Rotational constants (GHz): 2.771, 0.579, 0.529

NC[C@H](N)C(=O)OCBr, C4H9BrN2O2:

18
NC[C@H](N)C(=O)OCBr C4H9BrN2O2
N 2.163 1.281 0.093
H -1.851 1.380 0.157
C 0.800 1.783 -0.038
C -0.669 -2.796 0.196
O 0.233 -0.610 1.359
C -0.092 0.718 -0.647
H 0.359 2.110 0.910
O -0.489 -1.613 -0.528
H 2.240 0.715 0.927
Br -2.416 -2.835 1.051
C -0.059 -0.540 0.196
H -0.652 -3.613 -0.511
H 0.272 0.468 -1.642
N -1.457 1.219 -0.763
H 0.793 2.635 -0.715
H -2.049 0.544 -1.228
H 2.813 2.046 0.191
H 0.059 -2.895 0.991

Rotational constants (GHz): 2.692, 0.487, 0.455

NC[C@H](N)C(=O)OCC=O, C5H10N2O3:

20
NC[C@H](N)C(=O)OCC=O C5H10N2O3
O -0.965 -0.868 -0.812
N 0.028 2.428 0.318
C 1.587 0.577 0.023
N 2.685 1.410 -0.429
H 2.501 2.367 -0.157
C -1.759 -1.958 -0.385
O -1.463 0.149 1.133
H -1.974 -2.554 -1.270
H 0.132 1.260 -1.404
H -2.699 -1.619 0.053
C 0.194 1.137 -0.323
C -0.842 0.121 0.103
H -0.784 2.906 -0.050
H -0.154 2.283 1.305
H 2.739 1.398 -1.439
H -1.611 -3.684 0.985
C -1.034 -2.815 0.624
H 1.692 -0.424 -0.392
H 1.644 0.479 1.109
O 0.083 -2.593 1.009

Rotational constants (GHz): 2.232, 0.839, 0.716